# Computed conformers (gas phase, atoms numbered as in the SMILES, hydrogens last, from a machine-learned potential, ±0.4 kJ/mol)

## N#C/C=C/C(=O)OCOc1ccccc1

{"conformer": "1", "shape": "C3-C4-C5-O6 1°; C4-C5-O7-C8 176°; C5-O7-C8-O9 -81°; O7-C8-O9-C10 -75°; C8-O9-C10-C11 12°", "relative_energy_kj_per_mol": 0.00}
{"conformer": "2", "shape": "C3-C4-C5-O6 173°; C4-C5-O7-C8 173°; C5-O7-C8-O9 -83°; O7-C8-O9-C10 -73°; C8-O9-C10-C11 -172°", "relative_energy_kj_per_mol": 2.42}
{"conformer": "3", "shape": "C3-C4-C5-O6 1°; C4-C5-O7-C8 -179°; C5-O7-C8-O9 177°; O7-C8-O9-C10 80°; C8-O9-C10-C11 167°", "relative_energy_kj_per_mol": 3.41}
{"conformer": "4", "shape": "C3-C4-C5-O6 0°; C4-C5-O7-C8 180°; C5-O7-C8-O9 -178°; O7-C8-O9-C10 -77°; C8-O9-C10-C11 -173°", "relative_energy_kj_per_mol": 3.46}

## N#C/C=C\C(=O)OC[N+](=O)[O-]

{"conformer": "1", "shape": "C3-C4-C5-O6 180°; C4-C5-O7-C8 -175°; C5-O7-C8-N9 78°; O7-C8-N9-O10 -4°", "relative_energy_kj_per_mol": 0.00}
{"conformer": "2", "shape": "C3-C4-C5-O6 4°; C4-C5-O7-C8 -175°; C5-O7-C8-N9 80°; O7-C8-N9-O10 -5°", "relative_energy_kj_per_mol": 0.54}

## N#C/C=C/C(=O)OCc1ccccc1

{"conformer": "1", "shape": "C3-C4-C5-O6 -1°; C4-C5-O7-C8 178°; C5-O7-C8-C9 -86°; O7-C8-C9-C10 -83°", "relative_energy_kj_per_mol": 0.00}
{"conformer": "2", "shape": "C3-C4-C5-O6 0°; C4-C5-O7-C8 178°; C5-O7-C8-C9 -83°; O7-C8-C9-C10 103°", "relative_energy_kj_per_mol": 0.07}
{"conformer": "3", "shape": "C3-C4-C5-O6 0°; C4-C5-O7-C8 180°; C5-O7-C8-C9 180°; O7-C8-C9-C10 -89°", "relative_energy_kj_per_mol": 2.52}
{"conformer": "4", "shape": "C3-C4-C5-O6 0°; C4-C5-O7-C8 179°; C5-O7-C8-C9 -180°; O7-C8-C9-C10 -105°", "relative_energy_kj_per_mol": 2.68}
{"conformer": "5", "shape": "C3-C4-C5-O6 -176°; C4-C5-O7-C8 -176°; C5-O7-C8-C9 86°; O7-C8-C9-C10 -93°", "relative_energy_kj_per_mol": 3.03}

## N#C/C=C\C(=O)OCc1ccccc1

{"conformer": "1", "shape": "C3-C4-C5-O6 158°; C4-C5-O7-C8 171°; C5-O7-C8-C9 -81°; O7-C8-C9-C10 -65°", "relative_energy_kj_per_mol": 0.00}
{"conformer": "2", "shape": "C3-C4-C5-O6 -1°; C4-C5-O7-C8 -178°; C5-O7-C8-C9 85°; O7-C8-C9-C10 -98°", "relative_energy_kj_per_mol": 2.00}
{"conformer": "3", "shape": "C3-C4-C5-O6 2°; C4-C5-O7-C8 -179°; C5-O7-C8-C9 88°; O7-C8-C9-C10 -92°", "relative_energy_kj_per_mol": 2.07}
{"conformer": "4", "shape": "C3-C4-C5-O6 -161°; C4-C5-O7-C8 -178°; C5-O7-C8-C9 -171°; O7-C8-C9-C10 -44°", "relative_energy_kj_per_mol": 2.46}

## N#CC/C=C\C(=O)OCCC(=O)O

{"conformer": "1", "shape": "C2-C3-C4-C5 -81°; C4-C5-C6-O7 169°; C5-C6-O8-C9 174°; C6-O8-C9-C10 178°; O8-C9-C10-C11 49°", "relative_energy_kj_per_mol": 0.00}
{"conformer": "2", "shape": "C2-C3-C4-C5 136°; C4-C5-C6-O7 10°; C5-C6-O8-C9 -178°; C6-O8-C9-C10 179°; O8-C9-C10-C11 -69°", "relative_energy_kj_per_mol": 2.84}
{"conformer": "3", "shape": "C2-C3-C4-C5 -149°; C4-C5-C6-O7 -6°; C5-C6-O8-C9 180°; C6-O8-C9-C10 81°; O8-C9-C10-C11 67°", "relative_energy_kj_per_mol": 3.07}
{"conformer": "4", "shape": "C2-C3-C4-C5 152°; C4-C5-C6-O7 9°; C5-C6-O8-C9 179°; C6-O8-C9-C10 80°; O8-C9-C10-C11 174°", "relative_energy_kj_per_mol": 3.39}
{"conformer": "5", "shape": "C2-C3-C4-C5 153°; C4-C5-C6-O7 8°; C5-C6-O8-C9 -180°; C6-O8-C9-C10 -179°; O8-C9-C10-C11 -179°", "relative_energy_kj_per_mol": 4.84}

## N#CC/C=C\C(=O)OCF

{"conformer": "1", "shape": "C2-C3-C4-C5 179°; C4-C5-C6-O7 1°; C5-C6-O8-C9 -177°; C6-O8-C9-F10 83°", "relative_energy_kj_per_mol": 0.00}
{"conformer": "2", "shape": "C2-C3-C4-C5 -168°; C4-C5-C6-O7 -5°; C5-C6-O8-C9 -177°; C6-O8-C9-F10 83°", "relative_energy_kj_per_mol": 0.12}
{"conformer": "3", "shape": "C2-C3-C4-C5 -140°; C4-C5-C6-O7 -7°; C5-C6-O8-C9 177°; C6-O8-C9-F10 -84°", "relative_energy_kj_per_mol": 0.65}
{"conformer": "4", "shape": "C2-C3-C4-C5 -150°; C4-C5-C6-O7 -7°; C5-C6-O8-C9 -180°; C6-O8-C9-F10 -179°", "relative_energy_kj_per_mol": 6.95}
{"conformer": "5", "shape": "C2-C3-C4-C5 -141°; C4-C5-C6-O7 -9°; C5-C6-O8-C9 180°; C6-O8-C9-F10 180°", "relative_energy_kj_per_mol": 7.08}